Calculated electron affinities of radicals (isolated molecules, 298.15 K, ±0.5 kcal/mol):

{"radical": "[CH2]C(=O)NC1COC(N(C)C)C1", "anion": "[CH2-]C(=O)NC1COC(N(C)C)C1", "electron_affinity_kcal_per_mol": 37.5}
{"radical": "CC(=O)[N]C1COC(N(C)C)C1", "anion": "CC(=O)[N-]C1COC(N(C)C)C1", "electron_affinity_kcal_per_mol": 66.9}